Calculated enthalpies of homolysis of C#CCC(O)C(C)=O (gas phase, 298.15 K, ±0.02 eV)

bond: radicals formed | enthalpy of homolysis (eV)
C-C: [C]#C + [CH2]C(O)C(C)=O | 5.427
C-C: C#C[CH2] + CC(=O)[CH]O | 2.627
C-O: C#CC[CH]C(C)=O + hydroxyl radical ([OH]) | 3.899
C-C: C#CC[CH]O + acetyl radical (C[C]=O) | 3.519
C-C: C#CCC(O)[C]=O + methyl radical ([CH3]) | 3.786
C-H: [C]#CCC(O)C(C)=O + hydrogen atom ([H]) | 5.785
C-H: C#C[CH]C(O)C(C)=O + hydrogen atom ([H]) | 3.865
C-H: C#CC[C](O)C(C)=O + hydrogen atom ([H]) | 3.522
O-H: C#CCC([O])C(C)=O + hydrogen atom ([H]) | 4.659
C-H: C#CCC(O)C([CH2])=O + hydrogen atom ([H]) | 4.168